**Computed conformers (gas phase, atoms numbered as in the SMILES, hydrogens last, machine-learned potential, ±0.4 kJ/mol)**

**OCCSSCS**

conformer,shape,energy above the lowest (kJ/mol)
1,H8-O1-C2-C3 -44°; O1-C2-C3-S4 57°; C2-C3-S4-S5 63°; C3-S4-S5-C6 -93°; S4-S5-C6-S7 -65°,0.0
2,H8-O1-C2-C3 -61°; O1-C2-C3-S4 -54°; C2-C3-S4-S5 -52°; C3-S4-S5-C6 91°; S4-S5-C6-S7 60°,4.1
3,H8-O1-C2-C3 -54°; O1-C2-C3-S4 -54°; C2-C3-S4-S5 -52°; C3-S4-S5-C6 93°; S4-S5-C6-S7 178°,4.4
4,H8-O1-C2-C3 175°; O1-C2-C3-S4 -179°; C2-C3-S4-S5 72°; C3-S4-S5-C6 87°; S4-S5-C6-S7 176°,5.4
5,H8-O1-C2-C3 35°; O1-C2-C3-S4 -81°; C2-C3-S4-S5 58°; C3-S4-S5-C6 -92°; S4-S5-C6-S7 176°,5.6

15
OCCSSCS conformer 1, 0.0 kJ/mol
O -1.1937 1.3203 -0.7712
C -1.3799 0.7671 0.5146
C -1.6323 -0.7255 0.4780
S -0.3053 -1.6609 -0.3444
S 1.3108 -1.3281 0.8430
C 2.1058 0.1035 0.0577
S 2.7681 -0.1769 -1.5957
H -0.6052 0.7323 -1.2557
H -0.5225 0.9710 1.1641
H -2.2469 1.2673 0.9440
H -1.7667 -1.1231 1.4824
H -2.5188 -0.9518 -0.1171
H 1.4340 0.9576 0.0639
H 2.9615 0.3285 0.6942
H 1.5912 -0.4812 -2.1578

15
OCCSSCS conformer 2, 4.1 kJ/mol
O -1.4166 -0.7918 0.3744
C -0.2642 -0.9896 1.1711
C 0.3138 0.2874 1.7475
S 0.6709 1.5932 0.5335
S 1.8090 0.6626 -0.8606
C 0.5814 0.0667 -2.0663
S -0.4247 1.3330 -2.8540
H -2.1051 -0.4010 0.9159
H -0.4677 -1.6826 1.9927
H 0.4727 -1.4567 0.5200
H -0.3921 0.7581 2.4373
H 1.2226 0.0562 2.3025
H -0.0611 -0.6800 -1.6107
H 1.1770 -0.3949 -2.8537
H -1.1160 1.6394 -1.7496

15
OCCSSCS conformer 3, 4.4 kJ/mol
O 1.7209 0.4891 -0.6094
C 0.5632 0.8025 -1.3589
C -0.3707 1.7841 -0.6792
S -0.8936 1.3292 1.0017
S -1.6068 -0.5598 0.7771
C -0.1454 -1.5722 1.1642
S -0.6055 -3.3101 1.0730
H 2.1672 1.3040 -0.3718
H 0.8286 1.2031 -2.3422
H 0.0445 -0.1421 -1.5161
H 0.1122 2.7564 -0.5505
H -1.2539 1.9291 -1.3006
H 0.2245 -1.3093 2.1502
H 0.6388 -1.4049 0.4310
H -1.4240 -3.2989 2.1313

15
OCCSSCS conformer 4, 5.4 kJ/mol
O 1.2712 1.0145 2.7180
C 0.0944 0.9803 1.9230
C -0.0388 -0.4309 1.3996
S -1.4892 -0.6307 0.3330
S -0.9497 0.3758 -1.3521
C -0.0702 -0.9121 -2.2828
S 0.3969 -0.2635 -3.8965
H 1.4256 1.9187 2.9941
H -0.7897 1.2374 2.5116
H 0.1667 1.6738 1.0822
H 0.8595 -0.7252 0.8600
H -0.1867 -1.1305 2.2231
H 0.8577 -1.1720 -1.7786
H -0.6978 -1.7935 -2.3698
H -0.8500 -0.1421 -4.3649

**CC(=O)O[C@@H](Br)CCc1ccc(C)cc1**

conformer,shape,energy above the lowest (kJ/mol)
1,C1-C2-O4-C5 -176°; C2-O4-C5-Br6 85°; O4-C5-C7-C8 63°; C5-C7-C8-C9 60°; C7-C8-C9-C10 -98°,0.0
2,C1-C2-O4-C5 -177°; C2-O4-C5-Br6 83°; O4-C5-C7-C8 62°; C5-C7-C8-C9 57°; C7-C8-C9-C10 76°,0.0
3,C1-C2-O4-C5 -178°; C2-O4-C5-Br6 84°; O4-C5-C7-C8 60°; C5-C7-C8-C9 56°; C7-C8-C9-C10 -104°,0.1
4,C1-C2-O4-C5 176°; C2-O4-C5-Br6 160°; O4-C5-C7-C8 -52°; C5-C7-C8-C9 72°; C7-C8-C9-C10 59°,5.2
5,C1-C2-O4-C5 -177°; C2-O4-C5-Br6 147°; O4-C5-C7-C8 179°; C5-C7-C8-C9 -54°; C7-C8-C9-C10 -69°,7.0

**CBCl**

conformer,shape,energy above the lowest (kJ/mol)
1,differs in other angles,0.0
2,differs in other angles,1.6

7
CBCl conformer 1, 0.0 kJ/mol
C 0.6225 0.3471 0.1097
B -0.6997 -0.4507 -0.0268
Cl -1.7394 -0.2586 -1.4201
H 1.4545 -0.3534 0.2201
H 0.6028 0.9194 1.0410
H 0.8310 1.0199 -0.7176
H -1.0717 -1.2238 0.7939

7
CBCl conformer 2, 1.6 kJ/mol
C -0.1431 -0.6317 0.3225
B 0.1652 0.8028 -0.1858
Cl 0.3590 1.0828 -1.9047
H -0.2332 -0.6989 1.4033
H -1.0692 -0.9933 -0.1304
H 0.6363 -1.3205 -0.0113
H 0.2848 1.7589 0.5064